# Tautomers (computed, gas phase, 298.15 K, ±0.6 kcal/mol)

| tautomer A | tautomer B | ΔH (A to B) (kcal/mol) | ΔG (A to B) (kcal/mol) |
| --- | --- | --- | --- |
| CC(=O)ON1CC(Cc2ccccc2)CC1=O | C=C(O)ON1CC(Cc2ccccc2)CC1=O | 21.9 | 23.4 |
| CC(=O)ON1CC(Cc2ccccc2)CC1=O | C=C(O)ON1CC(Cc2ccccc2)C=C1O | 43.7 | 44.7 |
| CC(=O)ON1CC(Cc2ccccc2)CC1=O | CC(=O)ON1CC(Cc2ccccc2)C=C1O | 17.8 | 19.0 |
| CC(=O)ON1CC(F)CC1=O | CC(=O)ON1CC(F)C=C1O | 16.9 | 17.1 |
| CC(=O)ON1CC(F)CC1=O | C=C(O)ON1CC(F)C=C1O | 43.0 | 43.5 |
| CC(=O)ON1CC(F)CC1=O | C=C(O)ON1CC(F)CC1=O | 23.5 | 24.2 |
| CC(=O)ON1CC(S)CC1=O | CC(=O)ON1CC(S)C=C1O | 16.2 | 16.5 |
| CC(=O)ON1CC(S)CC1=O | C=C(O)ON1CC(S)C=C1O | 42.4 | 43.0 |
| CC(=O)ON1CC(S)CC1=O | C=C(O)ON1CC(S)CC1=O | 22.3 | 23.1 |
| CC(=O)ON1CC(c2ccccc2)CC1=O | CC(=O)ON1CC(c2ccccc2)C=C1O | 17.6 | 18.4 |
| CC(=O)ON1CC(c2ccccc2)CC1=O | C=C(O)ON1CC(c2ccccc2)CC1=O | 21.6 | 22.9 |
| CC(=O)ON1CC(c2ccccc2)CC1=O | C=C(O)ON1CC(c2ccccc2)C=C1O | 42.5 | 43.5 |
| CC(C)(C)C1CC(=O)N(C(C)(C)C)C1 | CC(C)(C)C1C=C(O)N(C(C)(C)C)C1 | 27.9 | 28.0 |
| CC(C)(C)C1CC(=O)N(C(N)=O)C1 | CC(C)(C)C1C=C(O)N(C(N)=O)C1 | 23.0 | 23.3 |
| CC(C)(C)C1CC(=O)N(C(N)=O)C1 | CC(C)(C)C1CC(=O)N(C(=N)O)C1 | 14.1 | 14.6 |
| CC(C)(C)C1CC(=O)N(C(N)=O)C1 | CC(C)(C)C1C=C(O)N(C(=N)O)C1 | 39.5 | 39.8 |
| CC(C)(C)C1CC(=O)N(C=O)C1 | CC(C)(C)C1C=C(O)N(C=O)C1 | 22.4 | 22.3 |
| CC(C)(C)C1CC(=O)N(CO)C1 | CC(C)(C)C1C=C(O)N(CO)C1 | 26.9 | 27.7 |